# Conformers of C[S@@](=O)CCCS(C)(=O)=O (calculated, gas phase, atoms numbered as in the SMILES, hydrogens last, ±0.1 kcal/mol)

| conformer | shape | energy above the lowest (kcal/mol) |
| --- | --- | --- |
| 1 | C1-S2-C4-C5 -171°; S2-C4-C5-C6 77°; C4-C5-C6-S7 79°; C5-C6-S7-C8 -178° | 0.00 |
| 2 | C1-S2-C4-C5 178°; S2-C4-C5-C6 65°; C4-C5-C6-S7 67°; C5-C6-S7-C8 -112° | 0.11 |
| 3 | C1-S2-C4-C5 179°; S2-C4-C5-C6 68°; C4-C5-C6-S7 174°; C5-C6-S7-C8 177° | 0.78 |
| 4 | C1-S2-C4-C5 -165°; S2-C4-C5-C6 -64°; C4-C5-C6-S7 -178°; C5-C6-S7-C8 -69° | 0.87 |
| 5 | C1-S2-C4-C5 -69°; S2-C4-C5-C6 -167°; C4-C5-C6-S7 -68°; C5-C6-S7-C8 -169° | 1.06 |